Enthalpies of homolysis of COC(=O)CF, calculated (gas phase, 298.15 K, machine-learned potential, ±0.4 kcal/mol)

bond	radicals formed	enthalpy of homolysis (kcal/mol)
C-O	methyl radical, [CH3] + [O]C(=O)CF	89.5
C-O	methoxy radical, C[O] + O=[C]CF	99.7
C-C	CO[C]=O + [CH2]F	90.9
C-F	[CH2]C(=O)OC + fluorine atom, [F]	104.2
C-H	[CH2]OC(=O)CF + hydrogen atom, [H]	99.8
C-H	COC(=O)[CH]F + hydrogen atom, [H]	93.4